**Calculated reaction energies (gas phase, 298.15 K, from a machine-learned potential, ±3 kJ/mol)**

{"reaction": "CSCC(N)CNC(C)=O + hydrogen peroxide (OO) ⇌ CC(=O)NCC(N)CS(C)=O + water (O)", "type": "oxidation of the sulfur atom with hydrogen peroxide", "heat_of_reaction_kj_per_mol": -218.6, "delta_g_kj_per_mol": -210.2, "log10_k": 36.8}
{"reaction": "CSCC(N)CNC(C)=O + water (O) ⇌ acetic acid (CC(=O)O) + CSCC(N)CN", "type": "hydrolysis of the C(=O)-N bond", "heat_of_reaction_kj_per_mol": 28.1, "delta_g_kj_per_mol": 23.2, "log10_k": -4.1}
{"reaction": "CSCC(N)CNC(C)=O + methane (C) ⇌ CC(=O)NCC(C)N + dimethyl sulfide (CSC)", "type": "exchange of groups with methane", "heat_of_reaction_kj_per_mol": 16.3, "delta_g_kj_per_mol": 8.3, "log10_k": -1.5}
{"reaction": "CSCC(N)CNC(C)=O + chlorine (ClCl) ⇌ CC(=O)NCC(N)CSCCl + hydrogen chloride (Cl)", "type": "chlorination of a saturated carbon", "heat_of_reaction_kj_per_mol": -111.0, "delta_g_kj_per_mol": -105.3, "log10_k": 18.4}
{"reaction": "CSCC(N)CNC(C)=O + chlorine (ClCl) ⇌ CSCC(N)CNC(=O)CCl + hydrogen chloride (Cl)", "type": "chlorination of a saturated carbon", "heat_of_reaction_kj_per_mol": -114.1, "delta_g_kj_per_mol": -106.9, "log10_k": 18.7}
{"reaction": "CSCC(N)CNC(C)=O + methane (C) ⇌ N-methylacetamide (CNC(C)=O) + CSCC(C)N", "type": "exchange of groups with methane", "heat_of_reaction_kj_per_mol": 24.7, "delta_g_kj_per_mol": 11.9, "log10_k": -2.1}
{"reaction": "CSCC(N)COC(C)=O + chlorine (ClCl) ⇌ CSCC(N)C(Cl)OC(C)=O + hydrogen chloride (Cl)", "type": "chlorination of a saturated carbon", "heat_of_reaction_kj_per_mol": -125.4, "delta_g_kj_per_mol": -120.6, "log10_k": 21.1}
{"reaction": "CSCC(N)COC(C)=O + water (O) ⇌ acetic acid (CC(=O)O) + CSCC(N)CO", "type": "hydrolysis of the C(=O)-O bond", "heat_of_reaction_kj_per_mol": 11.3, "delta_g_kj_per_mol": 6.1, "log10_k": -1.1}
{"reaction": "CSCC(N)COC(C)=O + chlorine (ClCl) ⇌ CC(=O)OCC(N)CSCCl + hydrogen chloride (Cl)", "type": "chlorination of a saturated carbon", "heat_of_reaction_kj_per_mol": -111.4, "delta_g_kj_per_mol": -105.5, "log10_k": 18.5}
{"reaction": "CSCC(N)COC(C)=O + hydrogen peroxide (OO) ⇌ CC(=O)OCC(N)CS(C)=O + water (O)", "type": "oxidation of the sulfur atom with hydrogen peroxide", "heat_of_reaction_kj_per_mol": -218.0, "delta_g_kj_per_mol": -209.2, "log10_k": 36.7}
{"reaction": "CSCC(N)COC(C)=O + methane (C) ⇌ ethyl acetate (CCOC(C)=O) + CSCCN", "type": "exchange of groups with methane", "heat_of_reaction_kj_per_mol": 24.4, "delta_g_kj_per_mol": 13.3, "log10_k": -2.3}
{"reaction": "CSCC(N)CS + chlorine (ClCl) ⇌ CSC(Cl)C(N)CS + hydrogen chloride (Cl)", "type": "chlorination of a saturated carbon", "heat_of_reaction_kj_per_mol": -123.7, "delta_g_kj_per_mol": -119.4, "log10_k": 20.9}
{"reaction": "CSCC(N)CS + methane (C) ⇌ methanethiol (CS) + CSCC(C)N", "type": "exchange of groups with methane", "heat_of_reaction_kj_per_mol": 17.8, "delta_g_kj_per_mol": 8.7, "log10_k": -1.5}
{"reaction": "CSCC(N)CS + methane (C) ⇌ CCSC + NCCS", "type": "exchange of groups with methane", "heat_of_reaction_kj_per_mol": 29.6, "delta_g_kj_per_mol": 19.4, "log10_k": -3.4}
{"reaction": "CSCC(N)CS + chlorine (ClCl) ⇌ NC(CS)CSCCl + hydrogen chloride (Cl)", "type": "chlorination of a saturated carbon", "heat_of_reaction_kj_per_mol": -112.2, "delta_g_kj_per_mol": -107.0, "log10_k": 18.7}
{"reaction": "CSCC(N)CS + hydrogen peroxide (OO) ⇌ CS(=O)CC(N)CS + water (O)", "type": "oxidation of the sulfur atom with hydrogen peroxide", "heat_of_reaction_kj_per_mol": -214.4, "delta_g_kj_per_mol": -207.0, "log10_k": 36.3}
{"reaction": "CSCC(N)CSC + chlorine (ClCl) ⇌ CSCC(N)(Cl)CSC + hydrogen chloride (Cl)", "type": "chlorination of a saturated carbon", "heat_of_reaction_kj_per_mol": -145.8, "delta_g_kj_per_mol": -141.1, "log10_k": 24.7}
{"reaction": "CSCC(N)CSC + hydrogen peroxide (OO) ⇌ CSCC(N)CS(C)=O + water (O)", "type": "oxidation of the sulfur atom with hydrogen peroxide", "heat_of_reaction_kj_per_mol": -221.4, "delta_g_kj_per_mol": -213.5, "log10_k": 37.4}
{"reaction": "CSCC(N)CSC + methane (C) ⇌ CCSC + CSCCN", "type": "exchange of groups with methane", "heat_of_reaction_kj_per_mol": 25.3, "delta_g_kj_per_mol": 14.9, "log10_k": -2.6}
{"reaction": "CSCC(N)CSC + chlorine (ClCl) ⇌ CSCC(N)C(Cl)SC + hydrogen chloride (Cl)", "type": "chlorination of a saturated carbon", "heat_of_reaction_kj_per_mol": -126.1, "delta_g_kj_per_mol": -122.7, "log10_k": 21.5}
{"reaction": "CSCC(N)CSC + methane (C) ⇌ dimethyl sulfide (CSC) + CSCC(C)N", "type": "exchange of groups with methane", "heat_of_reaction_kj_per_mol": 11.9, "delta_g_kj_per_mol": 4.6, "log10_k": -0.8}
{"reaction": "CSCC(N)C[N+](=O)[O-] + methane (C) ⇌ CSCC(C)N + nitromethane (C[N+](=O)[O-])", "type": "exchange of groups with methane", "heat_of_reaction_kj_per_mol": 16.2, "delta_g_kj_per_mol": 4.8, "log10_k": -0.8}
{"reaction": "CSCC(N)C[N+](=O)[O-] + chlorine (ClCl) ⇌ CSCC(N)(Cl)C[N+](=O)[O-] + hydrogen chloride (Cl)", "type": "chlorination of a saturated carbon", "heat_of_reaction_kj_per_mol": -133.3, "delta_g_kj_per_mol": -127.3, "log10_k": 22.3}
{"reaction": "CSCC(N)C[N+](=O)[O-] + 3 hydrogen ([H][H]) ⇌ CSCC(N)CN + 2 water (O)", "type": "reduction of the nitro group with hydrogen", "heat_of_reaction_kj_per_mol": -433.7, "delta_g_kj_per_mol": -419.4, "log10_k": 73.5}
{"reaction": "CSCC(N)C[N+](=O)[O-] + chlorine (ClCl) ⇌ CSC(Cl)C(N)C[N+](=O)[O-] + hydrogen chloride (Cl)", "type": "chlorination of a saturated carbon", "heat_of_reaction_kj_per_mol": -122.3, "delta_g_kj_per_mol": -118.8, "log10_k": 20.8}
{"reaction": "CSCC(N)C[N+](=O)[O-] + methane (C) ⇌ CC(N)C[N+](=O)[O-] + dimethyl sulfide (CSC)", "type": "exchange of groups with methane", "heat_of_reaction_kj_per_mol": 16.3, "delta_g_kj_per_mol": 9.8, "log10_k": -1.7}
{"reaction": "CSCC(N)C[N+](=O)[O-] + hydrogen peroxide (OO) ⇌ CS(=O)CC(N)C[N+](=O)[O-] + water (O)", "type": "oxidation of the sulfur atom with hydrogen peroxide", "heat_of_reaction_kj_per_mol": -220.5, "delta_g_kj_per_mol": -212.3, "log10_k": 37.2}
{"reaction": "N#CCC(N)CBr + methane (C) ⇌ hydrogen cyanide (C#N) + CCC(N)CBr", "type": "exchange of groups with methane", "heat_of_reaction_kj_per_mol": 41.0, "delta_g_kj_per_mol": 39.0, "log10_k": -6.8}
{"reaction": "N#CCC(N)CBr + chlorine (ClCl) ⇌ N#CC(Cl)C(N)CBr + hydrogen chloride (Cl)", "type": "chlorination of a saturated carbon", "heat_of_reaction_kj_per_mol": -101.7, "delta_g_kj_per_mol": -98.6, "log10_k": 17.3}
{"reaction": "N#CCC(N)CBr + ammonia (N) ⇌ N#CCC(N)CN + hydrogen bromide (Br)", "type": "exchange of bromine for amino", "heat_of_reaction_kj_per_mol": 18.1, "delta_g_kj_per_mol": 20.0, "log10_k": -3.5}
{"reaction": "N#CCC(N)CBr + water (O) ⇌ NC(=O)CC(N)CBr", "type": "addition of water to the C≡N bond", "heat_of_reaction_kj_per_mol": -78.1, "delta_g_kj_per_mol": -28.9, "log10_k": 5.1}
{"reaction": "N#CCC(N)CBr + methane (C) ⇌ bromomethane (CBr) + CC(N)CC#N", "type": "exchange of groups with methane", "heat_of_reaction_kj_per_mol": 15.5, "delta_g_kj_per_mol": 9.3, "log10_k": -1.6}
{"reaction": "N#CCC(N)CBr + chlorine (ClCl) ⇌ N#CCC(N)C(Cl)Br + hydrogen chloride (Cl)", "type": "chlorination of a saturated carbon", "heat_of_reaction_kj_per_mol": -110.6, "delta_g_kj_per_mol": -107.7, "log10_k": 18.9}
{"reaction": "N#CCC(N)CBr + hydrogen chloride (Cl) ⇌ N#CCC(N)CCl + hydrogen bromide (Br)", "type": "exchange of bromine for chlorine", "heat_of_reaction_kj_per_mol": 9.3, "delta_g_kj_per_mol": 8.8, "log10_k": -1.5}
{"reaction": "N#CCC(N)CBr ⇌ C=C(N)CC#N + hydrogen bromide (Br)", "type": "loss of hydrogen bromide", "heat_of_reaction_kj_per_mol": 50.9, "delta_g_kj_per_mol": 5.5, "log10_k": -1.0}
{"reaction": "N#CCC(N)CC(=O)O + water (O) ⇌ NC(=O)CC(N)CC(=O)O", "type": "addition of water to the C≡N bond", "heat_of_reaction_kj_per_mol": -80.5, "delta_g_kj_per_mol": -30.2, "log10_k": 5.3}
{"reaction": "N#CCC(N)CC(=O)O + methane (C) ⇌ acetonitrile (CC#N) + CC(N)CC(=O)O", "type": "exchange of groups with methane", "heat_of_reaction_kj_per_mol": 6.5, "delta_g_kj_per_mol": 1.2, "log10_k": -0.2}
{"reaction": "N#CCC(N)CC(=O)O ⇌ CC(N)CC#N + carbon dioxide (O=C=O)", "type": "loss of carbon dioxide", "heat_of_reaction_kj_per_mol": -27.9, "delta_g_kj_per_mol": -72.8, "log10_k": 12.8}
{"reaction": "N#CCC(N)CC(=O)O + methanol (CO) ⇌ COC(=O)CC(N)CC#N + water (O)", "type": "esterification with methanol", "heat_of_reaction_kj_per_mol": -21.4, "delta_g_kj_per_mol": -16.0, "log10_k": 2.8}
{"reaction": "N#CCC(N)CC(=O)O + methane (C) ⇌ CCC#N + NCCC(=O)O", "type": "exchange of groups with methane", "heat_of_reaction_kj_per_mol": 23.1, "delta_g_kj_per_mol": 13.2, "log10_k": -2.3}
{"reaction": "N#CCC(N)CC(=O)O + chlorine (ClCl) ⇌ N#CCC(N)C(Cl)C(=O)O + hydrogen chloride (Cl)", "type": "chlorination of a saturated carbon", "heat_of_reaction_kj_per_mol": -103.1, "delta_g_kj_per_mol": -99.6, "log10_k": 17.5}
{"reaction": "N#CCC(N)CC(=O)O + chlorine (ClCl) ⇌ N#CCC(N)(Cl)CC(=O)O + hydrogen chloride (Cl)", "type": "chlorination of a saturated carbon", "heat_of_reaction_kj_per_mol": -138.1, "delta_g_kj_per_mol": -133.4, "log10_k": 23.4}
{"reaction": "N#CCC(N)CC(=O)O + methylamine (CN) ⇌ CNC(=O)CC(N)CC#N + water (O)", "type": "condensation of the acid with methylamine", "heat_of_reaction_kj_per_mol": -30.9, "delta_g_kj_per_mol": -26.6, "log10_k": 4.7}
{"reaction": "N#CCC(N)CC(N)=O + chlorine (ClCl) ⇌ N#CC(Cl)C(N)CC(N)=O + hydrogen chloride (Cl)", "type": "chlorination of a saturated carbon", "heat_of_reaction_kj_per_mol": -102.8, "delta_g_kj_per_mol": -102.8, "log10_k": 18.0}
{"reaction": "N#CCC(N)CC(N)=O + methane (C) ⇌ hydrogen cyanide (C#N) + CCC(N)CC(N)=O", "type": "exchange of groups with methane", "heat_of_reaction_kj_per_mol": 42.4, "delta_g_kj_per_mol": 41.5, "log10_k": -7.3}
{"reaction": "N#CCC(N)CC(N)=O + methane (C) ⇌ acetonitrile (CC#N) + CC(N)CC(N)=O", "type": "exchange of groups with methane", "heat_of_reaction_kj_per_mol": 9.1, "delta_g_kj_per_mol": 4.1, "log10_k": -0.7}
{"reaction": "N#CCC(N)CC(N)=O + water (O) ⇌ NC(=O)CC(N)CC(N)=O", "type": "addition of water to the C≡N bond", "heat_of_reaction_kj_per_mol": -78.1, "delta_g_kj_per_mol": -28.9, "log10_k": 5.1}
{"reaction": "N#CCC(N)CC(N)=O + chlorine (ClCl) ⇌ N#CCC(N)(Cl)CC(N)=O + hydrogen chloride (Cl)", "type": "chlorination of a saturated carbon", "heat_of_reaction_kj_per_mol": -139.6, "delta_g_kj_per_mol": -137.1, "log10_k": 24.0}
{"reaction": "N#CCC(N)CC(N)=O + water (O) ⇌ ammonia (N) + N#CCC(N)CC(=O)O", "type": "hydrolysis of the C(=O)-N bond", "heat_of_reaction_kj_per_mol": 7.1, "delta_g_kj_per_mol": 6.1, "log10_k": -1.1}